## Computed bond dissociation enthalpies of NCCc1cccc(C(N)=O)c1 (isolated molecules, 298.15 K, machine-learned potential, ±2 kJ/mol)

bond: radicals formed, bond dissociation enthalpy (kJ/mol)
C-H: NCCc1c[c]cc(C(N)=O)c1 + [H], 471
C-H: NCCc1[c]ccc(C(N)=O)c1 + [H], 471
C-H: NCCc1cc[c]c(C(N)=O)c1 + [H], 465
C-H: NCCc1[c]c(C(N)=O)ccc1 + [H], 464
N-H: [NH]C(=O)c1cccc(CCN)c1 + [H], 464
C-C: [CH2]CN + NC(=O)c1c[c]ccc1, 437
C-C: NCCc1c[c]ccc1 + N[C]=O, 421
N-H: [NH]CCc1cccc(C(N)=O)c1 + [H], 418
C-N: NCCc1cccc([C]=O)c1 + [NH2], 410
C-H: N[CH]Cc1cccc(C(N)=O)c1 + [H], 387
C-H: NC[CH]c1cccc(C(N)=O)c1 + [H], 374
C-N: [NH2] + [CH2]Cc1cccc(C(N)=O)c1, 364
C-C: [CH2]N + [CH2]c1cccc(C(N)=O)c1, 299